Bond lengths and angles (computed, gas phase, atoms numbered as in the SMILES, hydrogens last)

O=[N+]([O-])c1c(Cl)nsc1C(F)F:

bond,length (Å)
O1=N2,1.225
N2-O3,1.217
N2-C4,1.449
C4:C5,1.424
C5-Cl6,1.701
C5:N7,1.310
N7:S8,1.640
S8:C9,1.694
C9-C10,1.501
C10-F11,1.358
C10-F12,1.350
C9:C4,1.371
C10-H13,1.085

angle,value (degrees)
O1-N2-O3,125.8
O1-N2-C4,116.3
O3-N2-C4,117.9
N2-C4-C5,126.2
N2-C4-C9,122.8
C5-C4-C9,111.0
C4-C5-Cl6,125.5
C4-C5-N7,115.1
Cl6-C5-N7,119.3
C5-N7-S8,110.0
N7-S8-C9,95.8
S8-C9-C10,122.1
S8-C9-C4,108.0
C10-C9-C4,129.8

O=[N+]([O-])c1c(F)c(OCCO)cc(Cl)c1Cl:

bond,length (Å)
O1=N2,1.219
N2-O3,1.218
N2-C4,1.465
C4:C5,1.375
C5-F6,1.328
C5:C7,1.398
C7-O8,1.345
O8-C9,1.428
C9-C10,1.507
C10-O11,1.410
C7:C12,1.388
C12:C13,1.395
C13-Cl14,1.718
C13:C15,1.389
C15-Cl16,1.709
C15:C4,1.394
C9-H17,1.093
C9-H18,1.092
C10-H19,1.093
C10-H20,1.088
O11-H21,0.960
C12-H22,1.078

angle,value (degrees)
O1-N2-O3,126.8
O1-N2-C4,116.6
O3-N2-C4,116.6
N2-C4-C5,118.0
N2-C4-C15,120.1
C5-C4-C15,121.9
C4-C5-F6,119.8
C4-C5-C7,120.5
F6-C5-C7,119.7
C5-C7-O8,116.0
C5-C7-C12,118.3
O8-C7-C12,125.7
C7-O8-C9,117.6
O8-C9-C10,105.9

O=[N+]([O-])c1c(F)ncn1C(F)(F)F:

bond,length (Å)
O1=N2,1.220
N2-O3,1.223
N2-C4,1.423
C4:C5,1.371
C5-F6,1.302
C5:N7,1.345
N7:C8,1.312
C8:N9,1.364
N9-C10,1.439
C10-F11,1.329
C10-F12,1.316
C10-F13,1.316
N9:C4,1.394
C8-H14,1.074

angle,value (degrees)
O1-N2-O3,126.2
O1-N2-C4,116.1
O3-N2-C4,117.6
N2-C4-C5,129.6
N2-C4-N9,125.7
C5-C4-N9,104.7
C4-C5-F6,127.4
C4-C5-N7,111.9
F6-C5-N7,120.7
C5-N7-C8,105.0
N7-C8-N9,112.9
C8-N9-C10,124.0
C8-N9-C4,105.5
C10-N9-C4,130.4

O=[N+]([O-])c1c(Oc2cncnc2)cccc1C(F)(F)F:

bond,length (Å)
O1=N2,1.220
N2-O3,1.218
N2-C4,1.466
C4:C5,1.386
C5-O6,1.371
O6-C7,1.374
C7:C8,1.386
C8:N9,1.334
N9:C10,1.330
C10:N11,1.334
N11:C12,1.329
C5:C13,1.389
C13:C14,1.386
C14:C15,1.391
C15:C16,1.389
C16-C17,1.509
C17-F18,1.335
C17-F19,1.332
C17-F20,1.334
C16:C4,1.392
C12:C7,1.388
C8-H21,1.082
C10-H22,1.081
C12-H23,1.082
C13-H24,1.081
C14-H25,1.080
C15-H26,1.079

angle,value (degrees)
O1-N2-O3,126.6
O1-N2-C4,116.3
O3-N2-C4,117.1
N2-C4-C5,116.9
N2-C4-C16,122.0
C5-C4-C16,121.1
C4-C5-O6,118.6
C4-C5-C13,119.9
O6-C5-C13,121.4
C5-O6-C7,117.2
O6-C7-C8,124.6
O6-C7-C12,117.5
C8-C7-C12,117.9
C7-C8-N9,121.0

O=[N+]([O-])c1c(SC(F)(F)F)nnc(Cl)c1Cl:

bond,length (Å)
O1=N2,1.222
N2-O3,1.215
N2-C4,1.462
C4:C5,1.402
C5-S6,1.763
S6-C7,1.821
C7-F8,1.324
C7-F9,1.334
C7-F10,1.320
C5:N11,1.326
N11:N12,1.330
N12:C13,1.319
C13-Cl14,1.707
C13:C15,1.408
C15-Cl16,1.697
C15:C4,1.375

angle,value (degrees)
O1-N2-O3,126.9
O1-N2-C4,115.7
O3-N2-C4,117.4
N2-C4-C5,119.6
N2-C4-C15,121.1
C5-C4-C15,119.3
C4-C5-S6,119.5
C4-C5-N11,121.5
S6-C5-N11,119.0
C5-S6-C7,99.7
S6-C7-F8,113.0
S6-C7-F9,104.7
S6-C7-F10,113.8
F8-C7-F9,108.4

O=[N+]([O-])c1c[nH]c(/N=N/[C@@H]2CCc3nsnc3C2)c1F:

bond,length (Å)
O1=N2,1.222
N2-O3,1.226
N2-C4,1.430
C4:C5,1.381
C5:N6,1.348
N6:C7,1.377
C7-N8,1.385
N8=N9,1.253
N9-C10,1.461
C10-C11,1.528
C11-C12,1.528
C12-C13,1.496
C13:N14,1.322
N14:S15,1.628
S15:N16,1.628
N16:C17,1.322
C17-C18,1.496
C7:C19,1.378
C19-F20,1.312
C19:C4,1.414
C18-C10,1.529
C17:C13,1.423
C5-H21,1.074
N6-H22,1.005
C10-H23,1.094
C11-H24,1.093
C11-H25,1.090
C12-H26,1.092
C12-H27,1.089
C18-H28,1.093
C18-H29,1.089

angle,value (degrees)
O1-N2-O3,125.5
O1-N2-C4,117.4
O3-N2-C4,117.1
N2-C4-C5,124.1
N2-C4-C19,128.3
C5-C4-C19,107.7
C4-C5-N6,107.5
C5-N6-C7,110.5
N6-C7-N8,124.8
N6-C7-C19,107.2
N8-C7-C19,128.0
C7-N8-N9,113.1
N8-N9-C10,112.6
N9-C10-C11,108.5